**Conformers of NS(=O)(=O)[C@@]1(Br)CC[C@@H]2[C@](Oc3nnsn3)(CNC1)OC[C@]2(F)Cl, calculated (gas phase, atoms numbered as in the SMILES, hydrogens last, ±0.4 kJ/mol)**

conformer: shape | energy above the lowest (kJ/mol)
1: H25-N1-S2-O3 150°; N1-S2-C5-Br6 60°; C9-C10-O11-C12 177°; C10-O11-C12-N13 15° | 0.00
2: H25-N1-S2-O3 120°; N1-S2-C5-Br6 -64°; C9-C10-O11-C12 -66°; C10-O11-C12-N13 179° | 1.34
3: H25-N1-S2-O3 150°; N1-S2-C5-Br6 60°; C9-C10-O11-C12 67°; C10-O11-C12-N13 -10° | 4.11
4: H25-N1-S2-O3 125°; N1-S2-C5-Br6 180°; C9-C10-O11-C12 -175°; C10-O11-C12-N13 174° | 5.87
5: H25-N1-S2-O3 145°; N1-S2-C5-Br6 56°; C9-C10-O11-C12 148°; C10-O11-C12-N13 39°; hydrogen bond N18-H···O3 2.30 Å | 8.65